Proton affinities, calculated (isolated molecules, 298.15 K, from a machine-learned potential, ±0.5 kcal/mol):

CC(=O)NCC=CC[N+](=O)[O-]:

ion formed                    atom  proton affinity (kcal/mol)
CC(=[OH+])NCC=CC[N+](=O)[O-]  O     213.2

CNc1cnc(F)o1:

ion formed         atom  proton affinity (kcal/mol)
CNc1c[nH+]c(F)o1   N     210.9
C[NH2+]c1cnc(F)o1  N     199.5

OB(O)c1[nH]nnc1COc1ccccc1:

ion formed                     atom  proton affinity (kcal/mol)
OB(O)c1[nH]n[nH+]c1COc1ccccc1  N     217.8
OB(O)c1[nH][nH+]nc1COc1ccccc1  N     207.6
OB(O)c1[nH]nnc1C[OH+]c1ccccc1  O     198.2